## Conformers (calculated, isolated molecules, atoms numbered as in the SMILES, hydrogens last, machine-learned potential, ±0.1 kcal/mol)

### C1CC[C@H]2C[C@H]3CCOC[C@@H]3CC[C@H]2C1

conformer	shape	ΔE (kcal/mol)
1	C5 on C4 equatorial; C13 on C14 axial; C5 on C6 equatorial; C12 on C11 equatorial	0.00
2	differs in other angles	3.44
3	differs in other angles	6.96
4	differs in other angles	7.44

### FCC1C=COC=C1

conformer	shape	ΔE (kcal/mol)
1	F1-C2-C3-C4 -64°	0.00
2	F1-C2-C3-C4 61°	0.94

### FC(F)(F)/C=C\C=C/c1ccccc1

conformer	shape	ΔE (kcal/mol)
1	F1-C2-C5-C6 55°; C5-C6-C7-C8 -172°; C7-C8-C9-C10 -140°	0.00
2	F1-C2-C5-C6 147°; C5-C6-C7-C8 170°; C7-C8-C9-C10 -41°	0.59
3	F1-C2-C5-C6 111°; C5-C6-C7-C8 -170°; C7-C8-C9-C10 41°	0.59
4	F1-C2-C5-C6 -19°; C5-C6-C7-C8 -59°; C7-C8-C9-C10 -44°	4.90

### FC(F)(F)/C=C\C=C\c1ccccc1

conformer	shape	ΔE (kcal/mol)
1	F1-C2-C5-C6 129°; C5-C6-C7-C8 -179°; C7-C8-C9-C10 -3°	0.00
2	F1-C2-C5-C6 -158°; C5-C6-C7-C8 -38°; C7-C8-C9-C10 -11°	4.07

### CC(=O)NC1=C[C@H]1N(C)C

conformer	shape	ΔE (kcal/mol)
1	C1-C2-N4-C5 -3°; C2-N4-C5-C6 -180°; C6-C7-N8-C9 29°	0.00
2	C1-C2-N4-C5 0°; C2-N4-C5-C6 -1°; C6-C7-N8-C9 -94°	0.66
3	C1-C2-N4-C5 0°; C2-N4-C5-C6 -2°; C6-C7-N8-C9 -84°	0.95
4	C1-C2-N4-C5 -178°; C2-N4-C5-C6 -1°; C6-C7-N8-C9 -94°	2.01
5	C1-C2-N4-C5 179°; C2-N4-C5-C6 0°; C6-C7-N8-C9 -82°	2.55